Enthalpies of homolysis (computed, isolated molecules, 298.15 K, some bonds left out, from a machine-learned potential, ±3 kJ/mol)

**NC(O)c1cncnn1**

bond: radicals formed; enthalpy of homolysis (kJ/mol)
C-H: NC(O)c1cn[c]nn1 + hydrogen atom, [H]; 463.9
O-H: NC([O])c1cncnn1 + hydrogen atom, [H]; 460.5
C-H: NC(O)c1[c]ncnn1 + hydrogen atom, [H]; 447.4
N-H: [NH]C(O)c1cncnn1 + hydrogen atom, [H]; 432.1
C-C: N[CH]O + [c]1cncnn1; 414.9
C-O: N[CH]c1cncnn1 + hydroxyl radical, [OH]; 325.9
C-H: N[C](O)c1cncnn1 + hydrogen atom, [H]; 317.2
C-N: amino radical, [NH2] + O[CH]c1cncnn1; 306.6

**NC(OC(=O)n1cnnc1)c1n[nH]c2c1ccc1cccnc12**

C-H: NC(OC(=O)n1[c]nnc1)c1n[nH]c2c1ccc1cccnc12 + hydrogen atom, [H]; 500.2
C-H: NC(OC(=O)n1cnnc1)c1n[nH]c2c1[c]cc1cccnc12 + hydrogen atom, [H]; 476.6
C-H: NC(OC(=O)n1cnnc1)c1n[nH]c2c1ccc1c[c]cnc12 + hydrogen atom, [H]; 476.3
C-H: NC(OC(=O)n1cnnc1)c1n[nH]c2c1c[c]c1cccnc12 + hydrogen atom, [H]; 475.7
C-H: NC(OC(=O)n1cnnc1)c1n[nH]c2c1ccc1[c]ccnc12 + hydrogen atom, [H]; 471.8
C-C: N[CH]OC(=O)n1cnnc1 + [c]1n[nH]c2c1ccc1cccnc12; 456.0
C-H: NC(OC(=O)n1cnnc1)c1n[nH]c2c1ccc1cc[c]nc12 + hydrogen atom, [H]; 450.5
N-H: NC(OC(=O)n1cnnc1)C1=N[N]c2c1ccc1cccnc21 + hydrogen atom, [H]; 447.4
C-O: NC([O])c1n[nH]c2c1ccc1cccnc12 + O=[C]n1cnnc1; 442.6
N-H: [NH]C(OC(=O)n1cnnc1)c1n[nH]c2c1ccc1cccnc12 + hydrogen atom, [H]; 439.5
C-N: NC(O[C]=O)c1n[nH]c2c1ccc1cccnc12 + C1=NN=C[N]1; 394.0
C-H: N[C](OC(=O)n1cnnc1)c1n[nH]c2c1ccc1cccnc12 + hydrogen atom, [H]; 367.6
C-N: amino radical, [NH2] + O=C(O[CH]c1n[nH]c2c1ccc1cccnc12)n1cnnc1; 349.2
C-O: N[CH]c1n[nH]c2c1ccc1cccnc12 + [O]C(=O)n1cnnc1; 338.0

**NC(OCCCCl)Sc1ncn[nH]1**

C-H: NC(OCCCCl)Sc1n[c]n[nH]1 + hydrogen atom, [H]; 496.0
N-H: [NH]C(OCCCCl)Sc1ncn[nH]1 + hydrogen atom, [H]; 430.8
N-H: NC(OCCCCl)SC1=NC=N[N]1 + hydrogen atom, [H]; 413.1
C-H: NC(OC[CH]CCl)Sc1ncn[nH]1 + hydrogen atom, [H]; 411.5
C-H: NC(OCC[CH]Cl)Sc1ncn[nH]1 + hydrogen atom, [H]; 411.0
C-S: NC([S])OCCCCl + [c]1ncn[nH]1; 407.3
C-H: NC(O[CH]CCCl)Sc1ncn[nH]1 + hydrogen atom, [H]; 406.1
C-H: N[C](OCCCCl)Sc1ncn[nH]1 + hydrogen atom, [H]; 377.7
C-C: [CH2]COC(N)Sc1ncn[nH]1 + [CH2]Cl; 376.9
C-C: [CH2]OC(N)Sc1ncn[nH]1 + [CH2]CCl; 372.2
C-N: amino radical, [NH2] + ClCCCO[CH]Sc1ncn[nH]1; 370.0
C-Cl: [CH2]CCOC(N)Sc1ncn[nH]1 + chlorine atom, [Cl]; 358.4
C-O: N[CH]Sc1ncn[nH]1 + [O]CCCCl; 344.4
C-S: N[CH]OCCCCl + [S]c1ncn[nH]1; 283.4

**NC(OCCOC1CCCCC1)c1nnn[nH]1**

C-C: N[CH]OCCOC1CCCCC1 + [c]1nnn[nH]1; 473.4
N-H: NC(OCCOC1CCCCC1)C1=NN=N[N]1 + hydrogen atom, [H]; 472.0
N-H: [NH]C(OCCOC1CCCCC1)c1nnn[nH]1 + hydrogen atom, [H]; 427.0
C-H: NC(OCCOC1[CH]CCCC1)c1nnn[nH]1 + hydrogen atom, [H]; 417.4
C-H: NC(OCCOC1CC[CH]CC1)c1nnn[nH]1 + hydrogen atom, [H]; 415.5
C-H: NC(OCCOC1C[CH]CCC1)c1nnn[nH]1 + hydrogen atom, [H]; 411.1
C-H: NC(OCCO[C]1CCCCC1)c1nnn[nH]1 + hydrogen atom, [H]; 403.9
C-H: NC(O[CH]COC1CCCCC1)c1nnn[nH]1 + hydrogen atom, [H]; 391.7
C-H: NC(OC[CH]OC1CCCCC1)c1nnn[nH]1 + hydrogen atom, [H]; 390.4
C-O: NC([O])c1nnn[nH]1 + [CH2]COC1CCCCC1; 383.3
C-O: NC(OCC[O])c1nnn[nH]1 + [CH]1CCCCC1; 374.5
C-O: [CH2]COC(N)c1nnn[nH]1 + [O]C1CCCCC1; 369.1
C-C: [CH2]OC(N)c1nnn[nH]1 + [CH2]OC1CCCCC1; 363.1
C-H: N[C](OCCOC1CCCCC1)c1nnn[nH]1 + hydrogen atom, [H]; 343.2
C-N: amino radical, [NH2] + [CH](OCCOC1CCCCC1)c1nnn[nH]1; 331.3
C-O: N[CH]c1nnn[nH]1 + [O]CCOC1CCCCC1; 315.2

**NC(ON=Cc1snc(Sc2cnns2)c1C(=O)O)C(F)(F)F**

C-F: NC(ON=Cc1snc(Sc2cnns2)c1C(=O)O)[C](F)F + fluorine atom, [F]; 529.5
C-C: [CH]=NOC(N)C(F)(F)F + O=C(O)c1[c]snc1Sc1cnns1; 492.2
C-H: NC(ON=Cc1snc(Sc2[c]nns2)c1C(=O)O)C(F)(F)F + hydrogen atom, [H]; 490.0
O-H: NC(ON=Cc1snc(Sc2cnns2)c1C([O])=O)C(F)(F)F + hydrogen atom, [H]; 462.8
C-C: NC(ON=Cc1[c]c(Sc2cnns2)ns1)C(F)(F)F + O=[C]O; 457.4
C-H: NC(ON=[C]c1snc(Sc2cnns2)c1C(=O)O)C(F)(F)F + hydrogen atom, [H]; 455.2
C-O: NC(ON=Cc1snc(Sc2cnns2)c1[C]=O)C(F)(F)F + hydroxyl radical, [OH]; 454.8
N-H: [NH]C(ON=Cc1snc(Sc2cnns2)c1C(=O)O)C(F)(F)F + hydrogen atom, [H]; 446.4
C-C: N[CH]ON=Cc1snc(Sc2cnns2)c1C(=O)O + F[C](F)F; 403.1
C-H: N[C](ON=Cc1snc(Sc2cnns2)c1C(=O)O)C(F)(F)F + hydrogen atom, [H]; 403.0
C-N: amino radical, [NH2] + O=C(O)c1c(Sc2cnns2)nsc1C=NO[CH]C(F)(F)F; 386.1
C-S: NC(ON=Cc1snc([S])c1C(=O)O)C(F)(F)F + [c]1cnns1; 380.1
C-S: NC(ON=Cc1sn[c]c1C(=O)O)C(F)(F)F + [S]c1cnns1; 326.2
C-O: N[CH]C(F)(F)F + [O]N=Cc1snc(Sc2cnns2)c1C(=O)O; 254.2
N-O: NC([O])C(F)(F)F + [N]=Cc1snc(Sc2cnns2)c1C(=O)O; 250.4

**NC(Oc1ccccc1)c1cc(C(F)(F)F)ccn1**

C-F: NC(Oc1ccccc1)c1cc([C](F)F)ccn1 + fluorine atom, [F]; 493.6
C-H: NC(Oc1ccccc1)c1[c]c(C(F)(F)F)ccn1 + hydrogen atom, [H]; 482.1
C-H: NC(Oc1ccccc1)c1cc(C(F)(F)F)[c]cn1 + hydrogen atom, [H]; 481.7
C-H: NC(Oc1cc[c]cc1)c1cc(C(F)(F)F)ccn1 + hydrogen atom, [H]; 475.7
C-H: NC(Oc1[c]cccc1)c1cc(C(F)(F)F)ccn1 + hydrogen atom, [H]; 471.5
C-H: NC(Oc1c[c]ccc1)c1cc(C(F)(F)F)ccn1 + hydrogen atom, [H]; 471.0
C-C: NC(Oc1ccccc1)c1c[c]ccn1 + F[C](F)F; 453.3
C-H: NC(Oc1ccccc1)c1cc(C(F)(F)F)c[c]n1 + hydrogen atom, [H]; 452.9
N-H: [NH]C(Oc1ccccc1)c1cc(C(F)(F)F)ccn1 + hydrogen atom, [H]; 429.7
C-O: NC([O])c1cc(C(F)(F)F)ccn1 + phenyl radical, [c]1ccccc1; 429.2
C-C: N[CH]Oc1ccccc1 + FC(F)(F)c1c[c]ncc1; 405.3
C-H: N[C](Oc1ccccc1)c1cc(C(F)(F)F)ccn1 + hydrogen atom, [H]; 328.7
C-N: amino radical, [NH2] + FC(F)(F)c1ccnc([CH]Oc2ccccc2)c1; 319.9
C-O: N[CH]c1cc(C(F)(F)F)ccn1 + phenoxy radical, [O]c1ccccc1; 218.8

**NC(S)Cc1cncs1**

C-H: NC(S)Cc1[c]ncs1 + hydrogen atom, [H]; 476.1
C-H: NC(S)Cc1cn[c]s1 + hydrogen atom, [H]; 462.3
C-C: [CH2]C(N)S + [c]1cncs1; 454.5
N-H: [NH]C(S)Cc1cncs1 + hydrogen atom, [H]; 419.0
C-H: N[C](S)Cc1cncs1 + hydrogen atom, [H]; 372.5
C-H: NC(S)[CH]c1cncs1 + hydrogen atom, [H]; 366.1
S-H: NC([S])Cc1cncs1 + hydrogen atom, [H]; 363.1
C-N: amino radical, [NH2] + S[CH]Cc1cncs1; 340.7
C-S: N[CH]Cc1cncs1 + sulfanyl radical, [SH]; 284.7
C-C: N[CH]S + [CH2]c1cncs1; 280.9

**NC1(B(O)O)CCC1**

B-O: NC1([B]O)CCC1 + hydroxyl radical, [OH]; 628.2
O-H: NC1(B([O])O)CCC1 + hydrogen atom, [H]; 439.0
C-H: NC1(B(O)O)C[CH]C1 + hydrogen atom, [H]; 414.4
C-H: NC1(B(O)O)[CH]CC1 + hydrogen atom, [H]; 414.4
N-H: [NH]C1(B(O)O)CCC1 + hydrogen atom, [H]; 409.2
C-B: N[C]1CCC1 + O[B]O; 392.7
C-N: amino radical, [NH2] + OB(O)[C]1CCC1; 332.5